## Computed conformers (gas phase, atoms numbered as in the SMILES, hydrogens last, machine-learned potential, ±0.4 kJ/mol)

### COC/C=C(\O)Cc1ccc(N)cc1

conformer  shape                                                                                                                    relative energy (kJ/mol)
1          C1-O2-C3-C4 -71°; O2-C3-C4-C5 -34°; C4-C5-O6-H21 7°; C4-C5-C7-C8 3°; C5-C7-C8-C9 86°; hydrogen bond O6-H···O2 1.86 Å     0.0
2          C1-O2-C3-C4 69°; O2-C3-C4-C5 34°; C4-C5-O6-H21 -9°; C4-C5-C7-C8 109°; C5-C7-C8-C9 -74°; hydrogen bond O6-H···O2 1.87 Å   1.8
3          C1-O2-C3-C4 -71°; O2-C3-C4-C5 -36°; C4-C5-O6-H21 7°; C4-C5-C7-C8 111°; C5-C7-C8-C9 80°; hydrogen bond O6-H···O2 1.87 Å   3.9
4          C1-O2-C3-C4 176°; O2-C3-C4-C5 -21°; C4-C5-O6-H21 5°; C4-C5-C7-C8 110°; C5-C7-C8-C9 -96°; hydrogen bond O6-H···O2 1.81 Å  6.1
5          C1-O2-C3-C4 176°; O2-C3-C4-C5 -15°; C4-C5-O6-H21 3°; C4-C5-C7-C8 111°; C5-C7-C8-C9 76°; hydrogen bond O6-H···O2 1.80 Å   6.2

### COC/C=C(/O)Cc1ccc(OC)cc1

conformer  shape                                                                                      relative energy (kJ/mol)
1          C1-O2-C3-C4 71°; O2-C3-C4-C5 -119°; C4-C5-O6-H22 -2°; C4-C5-C7-C8 86°; C5-C7-C8-C9 52°     0.0
2          C1-O2-C3-C4 65°; O2-C3-C4-C5 72°; C4-C5-O6-H22 159°; C4-C5-C7-C8 -122°; C5-C7-C8-C9 -103°  0.3
3          C1-O2-C3-C4 -68°; O2-C3-C4-C5 121°; C4-C5-O6-H22 162°; C4-C5-C7-C8 -134°; C5-C7-C8-C9 65°  1.1
4          C1-O2-C3-C4 -72°; O2-C3-C4-C5 115°; C4-C5-O6-H22 -3°; C4-C5-C7-C8 105°; C5-C7-C8-C9 -75°   1.3
5          C1-O2-C3-C4 -68°; O2-C3-C4-C5 120°; C4-C5-O6-H22 162°; C4-C5-C7-C8 -134°; C5-C7-C8-C9 58°  2.0

### COC/C=C(\O)Cc1ccc(OC)cc1

conformer  shape                                                                                                                      relative energy (kJ/mol)
1          C1-O2-C3-C4 71°; O2-C3-C4-C5 34°; C4-C5-O6-H22 -8°; C4-C5-C7-C8 -4°; C5-C7-C8-C9 96°; hydrogen bond O6-H···O2 1.86 Å       0.0
2          C1-O2-C3-C4 69°; O2-C3-C4-C5 34°; C4-C5-O6-H22 -9°; C4-C5-C7-C8 107°; C5-C7-C8-C9 92°; hydrogen bond O6-H···O2 1.86 Å      0.9
3          C1-O2-C3-C4 -178°; O2-C3-C4-C5 10°; C4-C5-O6-H22 -1°; C4-C5-C7-C8 -111°; C5-C7-C8-C9 99°; hydrogen bond O6-H···O2 1.80 Å   5.4
4          C1-O2-C3-C4 -180°; O2-C3-C4-C5 -4°; C4-C5-O6-H22 2°; C4-C5-C7-C8 -114°; C5-C7-C8-C9 -113°; hydrogen bond O6-H···O2 1.81 Å  5.5

### COC/C=C(/O)Cc1ccc([N+](=O)[O-])cc1

conformer  shape                                                                                      relative energy (kJ/mol)
1          C1-O2-C3-C4 -177°; O2-C3-C4-C5 -86°; C4-C5-O6-H23 -2°; C4-C5-C7-C8 110°; C5-C7-C8-C9 113°  0.0
2          C1-O2-C3-C4 -63°; O2-C3-C4-C5 -66°; C4-C5-O6-H23 -1°; C4-C5-C7-C8 108°; C5-C7-C8-C9 81°    0.6
3          C1-O2-C3-C4 -64°; O2-C3-C4-C5 -72°; C4-C5-O6-H23 -1°; C4-C5-C7-C8 110°; C5-C7-C8-C9 -87°   0.6
4          C1-O2-C3-C4 72°; O2-C3-C4-C5 -118°; C4-C5-O6-H23 -2°; C4-C5-C7-C8 92°; C5-C7-C8-C9 53°     4.1
5          C1-O2-C3-C4 174°; O2-C3-C4-C5 108°; C4-C5-O6-H23 -2°; C4-C5-C7-C8 102°; C5-C7-C8-C9 71°    5.4